Computed positions (Å), relaxed positions (Å), forces (eV/Å, ±0.009) and work on the way back, half of force times distance (eV), distorted molecules. Atoms in the order of the SMILES, hydrogens last

## F[C@H]1C[C@H]1/C=C/c1cccs1

atom x y z x0 y0 z0 Fx Fy Fz work
F1 3.584 -0.750 0.072 3.511 -0.686 0.098 -0.156 0.113 1.096 0.024
C2 3.078 -0.915 -1.146 3.065 -0.844 -1.184 1.004 0.025 -4.359 0.077
C3 2.127 -2.078 -1.467 2.258 -2.052 -1.472 1.871 -1.555 4.268 0.092
C4 1.605 -0.749 -1.496 1.596 -0.675 -1.428 0.322 -0.589 9.552 0.302
C5 0.665 -0.344 -0.240 0.704 -0.347 -0.307 7.264 -3.642 -0.137 0.152
C6 -0.321 0.337 -0.595 -0.421 0.364 -0.451 -5.547 1.783 8.621 0.922
C7 -1.350 0.744 0.638 -1.347 0.720 0.608 -0.661 0.587 -1.329 0.012
C8 -2.605 1.493 0.450 -2.507 1.442 0.467 3.561 -3.864 6.296 0.327
C9 -3.377 1.617 1.669 -3.201 1.634 1.690 6.826 -3.648 1.221 0.583
C10 -2.553 0.968 2.777 -2.557 1.055 2.746 -3.416 2.467 -2.660 0.155
S11 -1.103 0.225 2.405 -1.110 0.277 2.259 -0.528 1.034 -3.500 0.284
H12 3.889 -0.585 -1.995 3.777 -0.465 -1.902 -2.191 -0.916 2.225 0.171
H13 2.013 -2.786 -0.559 2.056 -2.696 -0.630 -0.318 1.436 -1.630 0.116
H14 2.330 -2.556 -2.328 2.373 -2.542 -2.426 0.487 -1.672 -2.759 0.134
H15 1.444 -0.313 -2.324 1.326 -0.239 -2.380 -1.608 3.082 -5.761 0.370
H16 1.065 -0.615 0.887 0.998 -0.708 0.673 -1.370 0.584 -3.209 0.362
H17 -0.651 0.730 -1.413 -0.698 0.724 -1.437 -1.390 1.743 -5.175 0.090
H18 -2.775 1.841 -0.448 -2.840 1.820 -0.488 -1.287 1.781 -4.371 0.111
H19 -4.224 2.155 1.799 -4.130 2.176 1.783 -2.406 1.399 0.575 -0.103
H20 -2.758 1.157 3.792 -2.853 1.043 3.781 -0.455 -0.147 1.038 0.024

Sum of the work: 4.203 eV. Energy above the relaxed shape: 4.477 eV

## Cc1ccc(CN(C=O)CF)cc1

atom x y z x0 y0 z0 Fx Fy Fz work
C1 -0.835 1.064 -3.813 -0.838 1.027 -3.790 0.331 -4.252 0.237 0.081
C2 -0.315 0.513 -2.465 -0.389 0.502 -2.456 -1.648 -0.641 -0.789 0.061
C3 -0.774 -0.719 -2.007 -0.836 -0.728 -1.982 -0.368 -1.246 1.049 0.030
C4 -0.343 -1.262 -0.753 -0.389 -1.229 -0.762 -1.680 0.617 -3.769 0.066
C5 0.490 -0.526 -0.030 0.514 -0.507 0.012 3.222 0.607 4.780 0.145
C6 0.999 -1.016 1.388 0.981 -1.024 1.345 -0.614 -1.792 -3.451 0.087
N7 0.347 -0.355 2.412 0.375 -0.295 2.457 3.021 3.386 3.086 0.213
C8 1.178 0.632 3.131 1.106 0.613 3.165 -11.942 -4.158 1.225 0.490
O9 2.209 0.939 2.906 2.252 0.919 2.922 10.973 2.698 -2.732 0.187
C10 -0.946 -0.576 2.831 -0.969 -0.563 2.791 -1.732 2.014 -1.437 0.062
F11 -1.135 -1.726 3.466 -1.082 -1.780 3.458 0.028 -2.156 1.481 0.053
C12 0.985 0.715 -0.357 0.961 0.730 -0.455 -1.056 1.562 -3.987 0.220
C13 0.544 1.211 -1.659 0.515 1.224 -1.672 1.626 0.959 1.752 -0.029
H14 -0.079 0.770 -4.565 -0.129 0.752 -4.571 -0.552 0.253 0.070 0.011
H15 -1.830 0.589 -4.089 -1.808 0.618 -4.064 1.295 0.563 0.373 0.027
H16 -0.929 2.072 -3.803 -0.914 2.113 -3.780 -0.280 3.098 0.062 0.062
H17 -1.530 -1.308 -2.541 -1.540 -1.302 -2.571 0.424 0.411 -0.120 0.001
H18 -0.673 -2.224 -0.476 -0.741 -2.192 -0.413 -0.296 -0.845 0.470 0.011
H19 0.738 -2.067 1.429 0.734 -2.079 1.456 0.224 -0.461 0.124 0.004
H20 2.092 -0.933 1.421 2.056 -0.905 1.453 -0.437 0.254 0.364 0.017
H21 0.563 1.081 3.883 0.533 1.058 3.991 -0.758 0.393 1.044 0.063
H22 -1.346 0.251 3.481 -1.350 0.211 3.454 0.748 -0.599 -0.605 0.019
H23 -1.567 -0.645 1.932 -1.579 -0.642 1.894 -0.237 0.203 0.046 0.001
H24 1.697 1.314 0.209 1.663 1.299 0.142 -0.304 -0.450 0.132 0.004
H25 0.891 2.175 -2.069 0.874 2.182 -2.024 0.015 -0.419 0.595 0.012

Sum of the work: 1.899 eV. Energy above the relaxed shape: 1.834 eV

## COCCC(=O)C(=O)O

atom x y z x0 y0 z0 Fx Fy Fz work
C1 0.247 0.026 2.521 0.244 0.024 2.494 0.674 0.105 -0.815 0.010
O2 -0.158 0.453 1.211 -0.170 0.470 1.222 0.137 0.011 0.663 0.003
C3 -0.870 -0.538 0.512 -0.885 -0.527 0.526 -1.013 -0.230 0.561 0.010
C4 -1.216 0.046 -0.863 -1.229 0.046 -0.840 -0.526 0.065 1.274 0.018
C5 -0.002 0.649 -1.448 -0.014 0.645 -1.479 -0.187 1.551 -1.757 0.025
O6 0.087 1.830 -1.810 0.092 1.806 -1.805 0.056 -1.870 0.810 0.025
C7 1.149 -0.305 -1.786 1.182 -0.281 -1.759 2.100 3.237 -0.074 0.072
O8 1.164 -1.458 -1.595 1.144 -1.471 -1.603 -0.299 -2.253 0.106 0.017
O9 2.261 0.401 -2.226 2.245 0.376 -2.213 -0.944 -2.446 0.399 0.041
H10 0.919 -0.837 2.412 0.902 -0.847 2.410 -0.104 0.130 0.157 0.000
H11 -0.591 -0.264 3.147 -0.616 -0.244 3.114 -0.282 0.086 0.004 0.004
H12 0.806 0.856 2.975 0.784 0.840 2.962 -0.339 -0.313 -0.197 0.008
H13 -0.280 -1.449 0.385 -0.274 -1.427 0.418 0.078 0.044 0.102 0.002
H14 -1.810 -0.805 1.083 -1.803 -0.790 1.062 0.787 0.202 -0.648 0.011
H15 -1.964 0.832 -0.753 -1.976 0.830 -0.757 0.072 -0.046 -0.056 0.000
H16 -1.627 -0.762 -1.460 -1.605 -0.757 -1.476 0.158 -0.039 -0.339 0.004
H17 1.951 1.285 -2.281 1.980 1.309 -2.274 -0.367 1.768 -0.191 0.015

Sum of the work: 0.266 eV. Energy above the relaxed shape: 0.271 eV

## NC[C@H](O)[C@@H](O)Cc1ccco1

atom x y z x0 y0 z0 Fx Fy Fz work
N1 -2.248 -1.681 -1.870 -2.199 -1.711 -1.882 1.018 -4.712 0.058 0.095
C2 -1.637 -1.689 -0.418 -1.632 -1.746 -0.528 -2.805 -7.527 -1.450 0.287
C3 -1.145 -0.462 -0.407 -1.124 -0.368 -0.130 2.306 9.154 11.658 2.069
O4 -2.320 0.442 -0.048 -2.194 0.565 -0.125 2.031 2.489 -6.217 0.520
C5 0.087 0.159 -1.004 -0.010 0.128 -1.056 -7.128 4.609 -2.033 0.327
O6 -0.753 0.568 -2.229 -0.565 0.514 -2.305 1.758 -2.332 -2.126 0.309
C7 0.823 1.548 -0.474 0.703 1.354 -0.502 -6.867 -8.076 6.275 1.108
C8 1.372 0.913 0.688 1.447 1.076 0.749 -0.969 7.786 6.084 0.784
C9 1.411 1.597 2.177 1.293 1.477 2.036 1.779 -5.972 -6.126 0.685
C10 2.282 0.697 2.852 2.326 0.831 2.792 -1.784 2.879 -4.755 0.296
C11 3.034 0.229 1.867 3.026 0.087 1.905 2.394 -4.602 -2.587 0.268
O12 2.428 0.271 0.522 2.506 0.218 0.654 4.953 -2.818 3.150 0.476
H13 -3.184 -1.317 -1.915 -3.100 -1.251 -1.847 -0.264 0.044 0.476 0.007
H14 -2.286 -2.734 -2.162 -2.367 -2.649 -2.219 -0.264 2.600 0.389 0.110
H15 -0.750 -2.416 -0.304 -0.794 -2.445 -0.523 -1.504 0.456 -0.755 0.109
H16 -2.404 -1.968 0.470 -2.354 -2.081 0.222 1.626 0.869 -2.293 0.276
H17 -0.720 -0.466 0.914 -0.737 -0.426 0.889 -0.475 -0.135 -2.637 0.034
H18 -2.246 1.162 -1.198 -2.158 1.003 -0.984 -0.202 -2.901 4.357 0.688
H19 0.684 -0.608 -1.066 0.718 -0.678 -1.191 4.016 -3.758 -1.504 0.294
H20 -1.062 -0.380 -2.621 -1.066 -0.260 -2.612 0.448 2.823 1.226 0.174
H21 1.243 1.765 -1.242 1.379 1.724 -1.274 6.285 2.839 -8.525 0.506
H22 -0.003 2.106 -0.351 -0.032 2.134 -0.305 -2.472 2.387 1.129 0.095
H23 0.579 2.057 2.344 0.534 2.147 2.398 -4.632 2.913 2.023 0.290
H24 2.640 0.819 3.752 2.520 0.915 3.847 1.506 0.144 4.765 0.143
H25 3.853 -0.519 1.974 3.879 -0.560 1.993 -0.754 0.842 -0.584 -0.033

Sum of the work: 9.917 eV. Energy above the relaxed shape: 11.392 eV

## Nc1ccc([C@H]2NC(=O)[C@@H]2N)cc1

atom x y z x0 y0 z0 Fx Fy Fz work
N1 1.701 -3.723 -1.031 1.854 -3.713 -0.983 3.537 0.813 2.279 0.329
C2 1.066 -2.472 -0.453 1.155 -2.552 -0.648 0.689 -1.082 -5.270 0.588
C3 1.557 -1.518 0.559 1.612 -1.719 0.376 14.939 -26.551 -8.283 3.837
C4 1.009 -0.614 0.864 0.885 -0.600 0.751 -15.672 23.691 6.732 0.757
C5 -0.321 -0.165 0.095 -0.319 -0.282 0.124 2.683 -4.374 0.194 0.261
C6 -1.033 1.016 0.546 -1.081 0.955 0.480 -5.204 -6.141 -7.951 0.575
N7 -0.962 1.357 1.841 -0.982 1.408 1.872 -3.666 -5.114 7.269 0.019
C8 -0.721 2.517 1.409 -0.617 2.694 1.578 3.599 15.343 13.180 2.659
O9 -0.462 3.662 2.222 -0.504 3.690 2.244 -1.903 -5.548 -4.428 -0.086
C10 -0.538 2.288 0.116 -0.481 2.341 0.078 6.163 3.273 -8.408 0.422
N11 -1.188 3.206 -0.872 -1.200 3.096 -0.912 7.929 -4.217 -3.252 0.249
C12 -0.728 -1.065 -0.961 -0.775 -1.120 -0.890 1.353 5.607 4.371 -0.031
C13 0.116 -2.046 -1.349 -0.051 -2.240 -1.276 -2.401 -3.220 -0.283 0.502
H14 1.695 -4.150 -1.993 1.685 -4.042 -1.919 -1.426 1.783 1.159 0.146
H15 2.745 -3.596 -0.923 2.839 -3.676 -0.782 -1.457 -0.469 0.372 -0.023
H16 2.513 -2.041 0.937 2.540 -1.956 0.882 -1.238 1.592 0.322 0.042
H17 1.362 -0.039 1.733 1.254 0.034 1.549 -0.439 0.355 -0.580 0.090
H18 -2.133 1.120 -0.042 -2.114 0.878 0.133 1.860 -1.122 1.760 0.307
H19 -1.568 0.892 2.726 -1.335 1.004 2.724 2.539 2.188 -3.243 0.422
H20 0.663 2.266 -0.197 0.562 2.243 -0.217 -3.007 -0.074 1.058 0.142
H21 -0.612 3.987 -1.178 -0.690 3.933 -1.155 -0.407 -0.372 0.732 0.034
H22 -1.946 3.378 -0.470 -2.099 3.394 -0.556 -8.172 3.073 3.513 0.499
H23 -1.573 -0.628 -1.357 -1.709 -0.893 -1.389 -1.930 -0.216 -1.767 0.188
H24 -0.413 -2.763 -2.063 -0.426 -2.882 -2.063 1.636 0.782 0.521 -0.057

Sum of the work: 11.872 eV. Energy above the relaxed shape: 11.156 eV